**Effects of one substituent, calculated (gas phase, 298.15 K, ±0.02 eV)**

Deprotonation enthalpy:

| substituent | molecule | product | deprotonation enthalpy (eV) |
| --- | --- | --- | --- |
| nitro | NC(C(=O)O)C(=O)OC[N+](=O)[O-] | NC(C(=O)O)C(=O)O[CH-][N+](=O)[O-] | 14.689 |
| formyl | NC(C(=O)O)C(=O)OCC=O | NC(C(=O)O)C(=O)O[CH-]C=O | 14.885 |
| methoxycarbonyl | COC(=O)COC(=O)C(N)C(=O)O | COC(=O)[CH-]OC(=O)C(N)C(=O)O | 14.975 |
| acetyl | CC(=O)COC(=O)C(N)C(=O)O | CC(=O)[CH-]OC(=O)C(N)C(=O)O | 15.019 |
| carboxy | NC(C(=O)O)C(=O)OCC(=O)O | NC(C(=O)O)C(=O)O[CH-]C(=O)O | 15.279 |
| methylsulfonyl | CS(=O)(=O)COC(=O)C(N)C(=O)O | CS(=O)(=O)[CH-]OC(=O)C(N)C(=O)O | 15.455 |
| cyano | N#CCOC(=O)C(N)C(=O)O | N#C[CH-]OC(=O)C(N)C(=O)O | 15.523 |

Proton affinity:

| substituent | molecule | product | proton affinity (eV) |
| --- | --- | --- | --- |
| trifluoromethyl | O=C(Cc1cccs1)NCC(F)(F)F | [OH+]=C(Cc1cccs1)NCC(F)(F)F | 9.054 |
| fluoromethyl | O=C(Cc1cccs1)NCCF | [OH+]=C(Cc1cccs1)NCCF | 9.314 |
| acetamido | CC(=O)NCNC(=O)Cc1cccs1 | CC(=O)NCNC(=[OH+])Cc1cccs1 | 9.393 |
| H | CNC(=O)Cc1cccs1 | CNC(=[OH+])Cc1cccs1 | 9.416 |
| silyl | O=C(Cc1cccs1)NC[SiH3] | [OH+]=C(Cc1cccs1)NC[SiH3] | 9.432 |
| 2-furyl | O=C(Cc1cccs1)NCc1ccco1 | [OH+]=C(Cc1cccs1)NCc1ccco1 | 9.440 |